**Calculated bond strengths (gas phase, 298.15 K, some bonds left out, ±0.02 eV)**

**CS(=O)(=O)C(=O)C(=O)c1cccs1**

bond: radicals formed | bond dissociation enthalpy (eV)
C-H: CS(=O)(=O)C(=O)C(=O)c1cc[c]s1 + hydrogen atom, [H] | 5.100
C-H: CS(=O)(=O)C(=O)C(=O)c1[c]ccs1 + hydrogen atom, [H] | 5.053
C-H: CS(=O)(=O)C(=O)C(=O)c1c[c]cs1 + hydrogen atom, [H] | 5.050
C-H: [CH2]S(=O)(=O)C(=O)C(=O)c1cccs1 + hydrogen atom, [H] | 4.482
C-C: CS(=O)(=O)C(=O)[C]=O + [c]1cccs1 | 4.270
C-S: methyl radical, [CH3] + O=C(C(=O)[S](=O)=O)c1cccs1 | 2.898
C-S: C[S](=O)=O + O=[C]C(=O)c1cccs1 | 2.253

**CS(=O)(=O)C(=O)C(=O)c1ccncc1**

C-H: CS(=O)(=O)C(=O)C(=O)c1[c]cncc1 + hydrogen atom, [H] | 4.947
C-H: CS(=O)(=O)C(=O)C(=O)c1c[c]ncc1 + hydrogen atom, [H] | 4.691
C-H: [CH2]S(=O)(=O)C(=O)C(=O)c1ccncc1 + hydrogen atom, [H] | 4.495
C-C: CS(=O)(=O)C(=O)[C]=O + [c]1ccncc1 | 3.857
C-S: methyl radical, [CH3] + O=C(C(=O)[S](=O)=O)c1ccncc1 | 2.913
C-S: C[S](=O)=O + O=[C]C(=O)c1ccncc1 | 2.178

**CS(=O)(=O)C(=O)C=O**

C-H: [CH2]S(=O)(=O)C(=O)C=O + hydrogen atom, [H] | 4.570
C-H: CS(=O)(=O)C(=O)[C]=O + hydrogen atom, [H] | 3.577
C-S: methyl radical, [CH3] + O=CC(=O)[S](=O)=O | 3.038
C-S: C[S](=O)=O + O=[C]C=O | 2.210

**CS(=O)C(=O)C(=O)Cl**

C-H: [CH2]S(=O)C(=O)C(=O)Cl + hydrogen atom, [H] | 4.338
C-S: methyl radical, [CH3] + O=[S]C(=O)C(=O)Cl | 2.285
C-S: C[S]=O + O=[C]C(=O)Cl | 1.702